## Effects of one substituent, computed (gas phase, 298.15 K, machine-learned potential, ±0.6 kcal/mol)

### Addition of bromine to the C=C bond with BrBr

substituent	molecule	product	reaction enthalpy (kcal/mol)
H	OB(O)C1=CC1	OB(O)C1(Br)CC1Br	-47.6
4-chlorophenyl	OB(O)C1=CC1c1ccc(Cl)cc1	OB(O)C1(Br)C(Br)C1c1ccc(Cl)cc1	-43.6
tert-butyl	CC(C)(C)C1C=C1B(O)O	CC(C)(C)C1C(Br)C1(Br)B(O)O	-43.5
cyanomethyl	N#CCC1C=C1B(O)O	N#CCC1C(Br)C1(Br)B(O)O	-42.2
aminomethyl	NCC1C=C1B(O)O	NCC1C(Br)C1(Br)B(O)O	-41.1
phenoxy	OB(O)C1=CC1Oc1ccccc1	OB(O)C1(Br)C(Br)C1Oc1ccccc1	-40.2

### Bond dissociation enthalpy

substituent	molecule	product	bond dissociation enthalpy (kcal/mol)
methoxycarbonyl	COC(=O)C(O)C(=O)CCCl	COC(=O)[C](O)C(=O)CCCl + [H]	78.0
2-hydroxyethyl	O=C(CCCl)C(O)CCO	O=C(CCCl)[C](O)CCO + [H]	79.2
chloromethyl	O=C(CCCl)C(O)CCl	O=C(CCCl)[C](O)CCl + [H]	79.4
mercapto	O=C(CCCl)C(O)S	O=C(CCCl)[C](O)S + [H]	79.8
H	O=C(CO)CCCl	O=C([CH]O)CCCl + [H]	80.4
fluoromethyl	O=C(CCCl)C(O)CF	O=C(CCCl)[C](O)CF + [H]	80.5

### Deprotonation enthalpy

substituent	molecule	product	deprotonation enthalpy (kcal/mol)
carboxy	O=C(O)CC(=O)c1cccc(C(=O)O)c1	O=C(O)[CH-]C(=O)c1cccc(C(=O)O)c1	322.7
formyl	O=CCC(=O)c1cccc(C(=O)O)c1	O=C[CH-]C(=O)c1cccc(C(=O)O)c1	329.6
cyano	N#CCC(=O)c1cccc(C(=O)O)c1	N#C[CH-]C(=O)c1cccc(C(=O)O)c1	329.9
trifluoromethyl	O=C(O)c1cccc(C(=O)CC(F)(F)F)c1	O=C(O)c1cccc(C(=O)[CH-]C(F)(F)F)c1	339.9
acetamido	CC(=O)NCC(=O)c1cccc(C(=O)O)c1	CC(=O)N[CH-]C(=O)c1cccc(C(=O)O)c1	342.4
bromo	O=C(O)c1cccc(C(=O)CBr)c1	O=C(O)c1cccc(C(=O)[CH-]Br)c1	346.1
chloro	O=C(O)c1cccc(C(=O)CCl)c1	O=C(O)c1cccc(C(=O)[CH-]Cl)c1	346.2
tert-butyl	CC(C)(C)CC(=O)c1cccc(C(=O)O)c1	CC(C)(C)[CH-]C(=O)c1cccc(C(=O)O)c1	352.5